**Calculated reaction energies (isolated molecules, 298.15 K, ±0.9 kcal/mol)**

{"reaction": "CC(=O)NC1(S(N)(=O)=O)Cc2c1nnnc2[Si](C)(C)C + ClCl ⇌ C[Si](C)(C)c1nnnc2c1CC2(NC(=O)CCl)S(N)(=O)=O + Cl", "type": "chlorination of a saturated carbon", "delta_h_kcal_per_mol": -23.6, "gibbs_energy_of_reaction_kcal_per_mol": -22.8}
{"reaction": "CC(=O)NC1(S(N)(=O)=O)Cc2c1nnnc2[Si](C)(C)C + C ⇌ CC + C[Si](C)(C)c1nnnc2c1CC2(NC=O)S(N)(=O)=O", "type": "exchange of groups with methane", "delta_h_kcal_per_mol": 11.9, "gibbs_energy_of_reaction_kcal_per_mol": 10.9}
{"reaction": "CC(=O)NC1(S(N)(=O)=O)Cc2c1nnnc2[Si](C)(C)C + ClCl ⇌ CC(=O)NC1(S(N)(=O)=O)c2nnnc([Si](C)(C)C)c2C1Cl + Cl", "type": "chlorination of a saturated carbon", "delta_h_kcal_per_mol": -26.7, "gibbs_energy_of_reaction_kcal_per_mol": -25.8}
{"reaction": "CC(=O)NC1(S(N)(=O)=O)Cc2c1nnnc2[Si](C)(C)C + O ⇌ CC(=O)O + C[Si](C)(C)c1nnnc2c1CC2(N)S(N)(=O)=O", "type": "hydrolysis of the C(=O)-N bond", "delta_h_kcal_per_mol": 2.4, "gibbs_energy_of_reaction_kcal_per_mol": 0.6}
{"reaction": "CC(=O)NC1([Si](C)(C)CN(N)CN)OCOC2CCCC21 + ClCl ⇌ CC(=O)NC1([Si](C)(C)CN(N)CN)OCOC2CCCC21Cl + Cl", "type": "chlorination of a saturated carbon", "delta_h_kcal_per_mol": -25.1, "gibbs_energy_of_reaction_kcal_per_mol": -23.8}
{"reaction": "CC(=O)NC1([Si](C)(C)CN(N)CN)OCOC2CCCC21 + O ⇌ CC(=O)O + C[Si](C)(CN(N)CN)C1(N)OCOC2CCCC21", "type": "hydrolysis of the C(=O)-N bond", "delta_h_kcal_per_mol": 4.6, "gibbs_energy_of_reaction_kcal_per_mol": 2.3}
{"reaction": "CC(=O)NC1([Si](C)(C)CN(N)CN)OCOC2CCCC21 + ClCl ⇌ CC(=O)NC1([Si](C)(CCl)CN(N)CN)OCOC2CCCC21 + Cl", "type": "chlorination of a saturated carbon", "delta_h_kcal_per_mol": -22.3, "gibbs_energy_of_reaction_kcal_per_mol": -21.6}
{"reaction": "CC(=O)NC1([Si](C)(C)CN(N)CN)OCOC2CCCC21 + C ⇌ CC + C[Si](C)(CN(N)CN)C1(NC=O)OCOC2CCCC21", "type": "exchange of groups with methane", "delta_h_kcal_per_mol": 9.2, "gibbs_energy_of_reaction_kcal_per_mol": 8.7}
{"reaction": "CC(=O)NC12CCCCCNC1CCC2 + ClCl ⇌ CC(=O)NC12CCCC1NCCCC(Cl)C2 + Cl", "type": "chlorination of a saturated carbon", "delta_h_kcal_per_mol": -30.3, "gibbs_energy_of_reaction_kcal_per_mol": -29.1}
{"reaction": "CC(=O)NC12CCCCCNC1CCC2 + O ⇌ CC(=O)O + NC12CCCCCNC1CCC2", "type": "hydrolysis of the C(=O)-N bond", "delta_h_kcal_per_mol": 6.8, "gibbs_energy_of_reaction_kcal_per_mol": 5.6}
{"reaction": "CC(=O)NC12CCCCCNC1CCC2 + ClCl ⇌ CC(=O)NC12CCCC1NCCC(Cl)CC2 + Cl", "type": "chlorination of a saturated carbon", "delta_h_kcal_per_mol": -31.3, "gibbs_energy_of_reaction_kcal_per_mol": -30.2}
{"reaction": "CC(=O)NC12CCCCCNC1CCC2 + C ⇌ CC + O=CNC12CCCCCNC1CCC2", "type": "exchange of groups with methane", "delta_h_kcal_per_mol": 8.7, "gibbs_energy_of_reaction_kcal_per_mol": 8.4}
{"reaction": "CC(=O)NC12CCCNC1CCN2 + C ⇌ CC + O=CNC12CCCNC1CCN2", "type": "exchange of groups with methane", "delta_h_kcal_per_mol": 8.9, "gibbs_energy_of_reaction_kcal_per_mol": 8.6}
{"reaction": "CC(=O)NC12CCCNC1CCN2 + O ⇌ CC(=O)O + NC12CCCNC1CCN2", "type": "hydrolysis of the C(=O)-N bond", "delta_h_kcal_per_mol": 7.3, "gibbs_energy_of_reaction_kcal_per_mol": 5.7}
{"reaction": "CC(=O)NC12CCCNC1CCN2 + ClCl ⇌ CC(=O)NC12NCCC1NCCC2Cl + Cl", "type": "chlorination of a saturated carbon", "delta_h_kcal_per_mol": -31.2, "gibbs_energy_of_reaction_kcal_per_mol": -30.9}
{"reaction": "CC(=O)NC12CCCNC1CCN2 + ClCl ⇌ CC(=O)NC12CCCNC1CC(Cl)N2 + Cl", "type": "chlorination of a saturated carbon", "delta_h_kcal_per_mol": -34.2, "gibbs_energy_of_reaction_kcal_per_mol": -33.8}
{"reaction": "CC(=O)NC1C(C)Cc2nnoc2C1CN + C ⇌ CC + CC1Cc2nnoc2C(CN)C1NC=O", "type": "exchange of groups with methane", "delta_h_kcal_per_mol": 10.8, "gibbs_energy_of_reaction_kcal_per_mol": 10.6}
{"reaction": "CC(=O)NC1C(C)Cc2nnoc2C1CN + C ⇌ CC(=O)NC1C(C)Cc2nnoc2C1C + CN", "type": "exchange of groups with methane", "delta_h_kcal_per_mol": 6.8, "gibbs_energy_of_reaction_kcal_per_mol": 4.1}
{"reaction": "CC(=O)NC1C(C)Cc2nnoc2C1CN + O ⇌ CC(=O)O + CC1Cc2nnoc2C(CN)C1N", "type": "hydrolysis of the C(=O)-N bond", "delta_h_kcal_per_mol": 7.6, "gibbs_energy_of_reaction_kcal_per_mol": 5.4}
{"reaction": "CC(=O)NC1C(C)Cc2nnoc2C1CN + ClCl ⇌ CC1Cc2nnoc2C(CN)C1NC(=O)CCl + Cl", "type": "chlorination of a saturated carbon", "delta_h_kcal_per_mol": -26.5, "gibbs_energy_of_reaction_kcal_per_mol": -24.9}